Relaxed molecules: calculated positions (Å); atoms in the order of the SMILES, hydrogens last

COn1ccc(=O)cc1

Bonds of each atom but hydrogen, with their lengths:
C1: O2 1.431, H10 1.085, H11 1.090, H12 1.090
O2: C1 1.431, N3 1.380
N3: O2 1.380, C4 1.361, C9 1.359
C4: N3 1.361, C5 1.353, H13 1.080
C5: C4 1.353, C6 1.460, H14 1.079
C6: C5 1.460, O7 1.229, C8 1.458
O7: C6 1.229
C8: C6 1.458, C9 1.355, H15 1.079
C9: N3 1.359, C8 1.355, H16 1.079

Angles: C1–O2–N3 110°, O2–N3–C4 119°, O2–N3–C9 119°, C4–N3–C9 122°, N3–C4–C5 120°, C4–C5–C6 122°, C5–C6–O7 123°, C5–C6–C8 114°, O7–C6–C8 123°, C6–C8–C9 122°, N3–C9–C8 120°

C1: at (0.427, 1.611, 1.956)
O2: at (1.274, 1.079, 0.932)
N3: at (0.546, 0.243, 0.110)
C4: at (0.501, -1.086, 0.398)
C5: at (-0.162, -1.941, -0.415)
C6: at (-0.840, -1.476, -1.622)
O7: at (-1.451, -2.229, -2.377)
C8: at (-0.718, -0.042, -1.856)
C9: at (-0.037, 0.761, -1.003)
H10: at (1.068, 2.251, 2.553)
H11: at (-0.382, 2.194, 1.517)
H12: at (0.018, 0.808, 2.569)
H13: at (1.029, -1.377, 1.294)
H14: at (-0.191, -2.994, -0.182)
H15: at (-1.178, 0.377, -2.738)
H16: at (0.096, 1.823, -1.136)

COCCC(=O)OC(=O)CSC

Bonds of each atom but hydrogen, with their lengths:
C1: O2 1.412, H13 1.085, H14 1.093, H15 1.094
O2: C1 1.412, C3 1.409
C3: O2 1.409, C4 1.517, H16 1.095, H17 1.094
C4: C3 1.517, C5 1.500, H18 1.086, H19 1.091
C5: C4 1.500, O6 1.198, O7 1.366
O6: C5 1.198
O7: C5 1.366, C8 1.396
C8: O7 1.396, O9 1.192, C10 1.501
O9: C8 1.192
C10: C8 1.501, S11 1.810, H20 1.087, H21 1.086
S11: C10 1.810, C12 1.802
C12: S11 1.802, H22 1.086, H23 1.088, H24 1.086

Angles: C1–O2–C3 112°, O2–C3–C4 107°, C3–C4–C5 110°, C4–C5–O6 127°, C4–C5–O7 111°, O6–C5–O7 123°, C5–O7–C8 117°, O7–C8–O9 119°, O7–C8–C10 115°, O9–C8–C10 125°, C8–C10–S11 108°, C10–S11–C12 100°

C1: at (0.683, 0.421, -2.660)
O2: at (0.835, -0.642, -1.743)
C3: at (-0.280, -1.504, -1.759)
C4: at (-0.031, -2.576, -0.715)
C5: at (0.297, -1.939, 0.603)
O6: at (1.282, -2.122, 1.260)
O7: at (-0.702, -1.093, 0.994)
C8: at (-0.394, -0.152, 1.978)
O9: at (-1.108, -0.044, 2.926)
C10: at (0.731, 0.778, 1.630)
S11: at (0.077, 2.101, 0.582)
C12: at (-0.924, 2.982, 1.794)
H13: at (1.572, 1.039, -2.588)
H14: at (-0.196, 1.023, -2.416)
H15: at (0.588, 0.041, -3.681)
H16: at (-0.400, -1.960, -2.747)
H17: at (-1.190, -0.945, -1.521)
H18: at (0.808, -3.207, -0.993)
H19: at (-0.924, -3.192, -0.602)
H20: at (1.151, 1.192, 2.543)
H21: at (1.503, 0.280, 1.051)
H22: at (-1.372, 3.821, 1.269)
H23: at (-0.300, 3.356, 2.603)
H24: at (-1.707, 2.344, 2.194)

C=C[C@H](SC)S/C=C/CF

Bonds of each atom but hydrogen, with their lengths:
C1: C2 1.332, H11 1.082, H12 1.079
C2: C1 1.332, C3 1.498, H13 1.082
C3: C2 1.498, S4 1.809, S6 1.828, H14 1.092
S4: C3 1.809, C5 1.797
C5: S4 1.797, H15 1.087, H16 1.087, H17 1.087
S6: C3 1.828, C7 1.744
C7: S6 1.744, C8 1.335, H18 1.084
C8: C7 1.335, C9 1.486, H19 1.083
C9: C8 1.486, F10 1.396, H20 1.091, H21 1.088
F10: C9 1.396

Angles: C1–C2–C3 126°, C2–C3–S4 112°, C2–C3–S6 110°, S4–C3–S6 114°, C3–S4–C5 99°, C3–S6–C7 100°, S6–C7–C8 124°, C7–C8–C9 122°, C8–C9–F10 110°

C3 [C@H]: H14, S4, S6 anticlockwise seen from C2
C7=C8 E: S6 and C9 on opposite sides

C1: at (1.777, -0.028, 2.205)
C2: at (0.648, -0.717, 2.047)
C3: at (0.248, -1.478, 0.820)
S4: at (1.577, -1.540, -0.405)
C5: at (0.812, -2.648, -1.595)
S6: at (-1.341, -0.843, 0.177)
C7: at (-0.883, 0.793, -0.216)
C8: at (-1.725, 1.696, -0.725)
C9: at (-1.277, 3.071, -1.065)
F10: at (-1.957, 4.005, -0.282)
H11: at (2.536, 0.021, 1.436)
H12: at (1.969, 0.501, 3.126)
H13: at (-0.090, -0.736, 2.838)
H14: at (-0.008, -2.503, 1.098)
H15: at (1.519, -2.757, -2.413)
H16: at (-0.116, -2.223, -1.968)
H17: at (0.625, -3.623, -1.152)
H18: at (0.156, 1.041, -0.029)
H19: at (-2.764, 1.451, -0.910)
H20: at (-1.496, 3.323, -2.104)
H21: at (-0.212, 3.194, -0.878)

CC(=O)[C@H](N)CC1CC1

Bonds of each atom but hydrogen, with their lengths:
C1: C2 1.506, H10 1.086, H11 1.092, H12 1.090
C2: C1 1.506, O3 1.212, C4 1.526
O3: C2 1.212
C4: C2 1.526, N5 1.454, C6 1.534, H13 1.093
N5: C4 1.454, H14 1.014, H15 1.011
C6: C4 1.534, C7 1.503, H16 1.093, H17 1.094
C7: C6 1.503, C8 1.501, C9 1.500, H18 1.080
C8: C7 1.501, C9 1.507, H19 1.081, H20 1.079
C9: C7 1.500, C8 1.507, H21 1.079, H22 1.080

Angles: C1–C2–O3 122°, C1–C2–C4 117°, O3–C2–C4 121°, C2–C4–N5 113°, C2–C4–C6 108°, N5–C4–C6 109°, C4–C6–C7 112°, C6–C7–C8 119°, C6–C7–C9 119°, C8–C7–C9 60°, C7–C8–C9 60°, C7–C9–C8 60°

C4 [C@H]: H13, N5, C6 anticlockwise seen from C2

C1: at (-2.253, 0.205, 1.737)
C2: at (-1.095, -0.757, 1.714)
O3: at (-0.748, -1.368, 2.701)
C4: at (-0.352, -0.924, 0.392)
N5: at (0.337, -2.199, 0.273)
C6: at (0.666, 0.216, 0.261)
C7: at (1.267, 0.279, -1.115)
C8: at (0.542, 1.043, -2.185)
C9: at (1.830, 1.577, -1.613)
H10: at (-2.580, 0.376, 2.758)
H11: at (-3.075, -0.222, 1.159)
H12: at (-1.987, 1.149, 1.262)
H13: at (-1.070, -0.834, -0.427)
H14: at (0.786, -2.394, 1.161)
H15: at (-0.335, -2.943, 0.140)
H16: at (1.443, 0.058, 1.014)
H17: at (0.192, 1.175, 0.489)
H18: at (1.770, -0.624, -1.427)
H19: at (-0.373, 1.547, -1.906)
H20: at (0.557, 0.655, -3.192)
H21: at (2.711, 1.547, -2.235)
H22: at (1.765, 2.433, -0.957)

C[S@](=O)CC(=O)/N=C/[N+](=O)[O-]

Bonds of each atom but hydrogen, with their lengths:
C1: S2 1.792, H12 1.089, H13 1.087, H14 1.086
S2: C1 1.792, O3 1.484, C4 1.827
O3: S2 1.484
C4: S2 1.827, C5 1.509, H15 1.087, H16 1.088
C5: C4 1.509, O6 1.203, N7 1.408
O6: C5 1.203
N7: C5 1.408, C8 1.248
C8: N7 1.248, N9 1.487, H17 1.083
N9: C8 1.487, O10 1.214, O11 1.224
O10: N9 1.214
O11: N9 1.224

Angles: C1–S2–O3 107°, C1–S2–C4 98°, O3–S2–C4 106°, S2–C4–C5 109°, C4–C5–O6 124°, C4–C5–N7 114°, O6–C5–N7 122°, C5–N7–C8 121°, N7–C8–N9 118°, C8–N9–O10 119°, C8–N9–O11 114°, O10–N9–O11 127°

N7=C8 E: C5 and N9 on opposite sides

C1: at (-0.886, -1.600, 2.083)
S2: at (0.668, -1.367, 1.222)
O3: at (1.057, 0.051, 1.426)
C4: at (0.019, -1.463, -0.483)
C5: at (-0.760, -0.204, -0.773)
O6: at (-1.914, -0.049, -0.470)
N7: at (-0.034, 0.760, -1.498)
C8: at (0.487, 1.734, -0.917)
N9: at (1.191, 2.744, -1.751)
O10: at (1.396, 2.502, -2.923)
O11: at (1.504, 3.760, -1.144)
H12: at (-1.247, -2.610, 1.895)
H13: at (-0.654, -1.477, 3.138)
H14: at (-1.606, -0.857, 1.754)
H15: at (0.885, -1.556, -1.133)
H16: at (-0.622, -2.338, -0.564)
H17: at (0.516, 1.973, 0.139)

CC#CC[C@](N)(O)c1ccco1

Bonds of each atom but hydrogen, with their lengths:
C1: C2 1.461, H13 1.088, H14 1.089, H15 1.088
C2: C1 1.461, C3 1.208
C3: C2 1.208, C4 1.462
C4: C3 1.462, C5 1.539, H16 1.090, H17 1.088
C5: C4 1.539, N6 1.440, O7 1.423, C8 1.496
N6: C5 1.440, H18 1.014, H19 1.011
O7: C5 1.423, H20 0.963
C8: C5 1.496, C9 1.356, O12 1.359
C9: C8 1.356, C10 1.433, H21 1.074
C10: C9 1.433, C11 1.353, H22 1.075
C11: C10 1.353, O12 1.360, H23 1.075
O12: C8 1.359, C11 1.360

Angles: C1–C2–C3 178°, C2–C3–C4 176°, C3–C4–C5 111°, C4–C5–N6 109°, C4–C5–O7 110°, C4–C5–C8 110°, N6–C5–O7 114°, N6–C5–C8 110°, O7–C5–C8 104°, C5–C8–C9 133°, C5–C8–O12 117°, C9–C8–O12 111°, C8–C9–C10 106°, C9–C10–C11 106°, C10–C11–O12 111°, C8–O12–C11 107°

C1: at (1.225, -4.144, -1.318)
C2: at (0.559, -2.967, -0.765)
C3: at (-0.026, -2.016, -0.303)
C4: at (-0.657, -0.815, 0.242)
C5: at (0.177, 0.434, -0.093)
N6: at (0.175, 0.616, -1.521)
O7: at (1.476, 0.312, 0.476)
C8: at (-0.407, 1.642, 0.568)
C9: at (0.095, 2.534, 1.457)
C10: at (-0.961, 3.467, 1.719)
C11: at (-2.013, 3.061, 0.972)
O12: at (-1.696, 1.946, 0.261)
H13: at (1.632, -4.766, -0.524)
H14: at (2.043, -3.852, -1.975)
H15: at (0.524, -4.742, -1.896)
H16: at (-0.734, -0.894, 1.326)
H17: at (-1.657, -0.686, -0.167)
H18: at (0.510, -0.224, -1.979)
H19: at (0.784, 1.383, -1.770)
H20: at (1.809, -0.554, 0.219)
H21: at (1.088, 2.516, 1.867)
H22: at (-0.933, 4.321, 2.372)
H23: at (-3.012, 3.433, 0.836)